**Geometry, calculated (gas phase, Å, at the energy minimum)**

23
C7H13NO2
H 1.211 -0.124 2.200
C -0.259 1.088 -0.502
H -0.210 0.508 -1.443
C 1.171 1.454 -0.122
H -1.306 -2.971 -1.459
O -0.171 -1.804 -0.268
H -1.868 0.282 0.471
C -1.090 2.295 -0.836
O -2.230 2.451 -0.472
H -2.009 -2.667 0.144
C 1.223 -0.655 1.248
C 1.949 0.179 0.195
H 1.647 2.001 -0.938
H -0.773 -1.399 1.654
C -1.449 -2.223 -0.686
H -2.036 -1.397 -1.099
H 1.725 -1.610 1.395
N -0.866 0.343 0.576
H 2.953 0.425 0.542
C -0.219 -0.911 0.845
H 1.143 2.105 0.754
H -0.592 3.041 -1.480
H 2.055 -0.412 -0.717
SMILES: CO[C@H]1CCC[C@H](C=O)N1

23
C7H13NO2
H 2.495 -2.267 -0.739
H 1.144 -0.976 0.657
H 2.059 1.300 1.016
H -0.032 2.353 1.966
C -1.403 1.050 0.921
H -1.645 1.809 0.172
C -0.047 1.344 1.553
C 1.012 -0.195 -0.107
C -2.664 -0.668 -0.455
H -0.400 0.249 -1.462
H -1.212 -1.091 0.993
H 1.334 -1.969 -2.050
C 1.085 1.174 0.542
O -3.698 -0.062 -0.315
H 1.004 1.923 -0.251
N -0.284 -0.450 -0.733
C 2.227 -1.590 -1.554
O 2.027 -0.276 -1.063
H 3.049 -1.537 -2.261
H -2.596 -1.545 -1.122
H 0.115 0.660 2.391
H -2.200 1.075 1.663
C -1.369 -0.309 0.237
SMILES: CO[C@H]1CCC[C@@H](C=O)N1

10
C4H3N3
H 0.047 2.068 2.979
N -0.146 -1.334 -0.074
C 0.022 0.802 1.097
H 0.259 1.274 -1.881
H -0.260 -1.946 0.714
C 0.006 0.014 -0.076
N 0.038 -0.833 -2.131
N -0.125 -1.834 -1.313
C 0.035 1.473 2.099
C 0.123 0.317 -1.414
SMILES: C#Cc1cnn[nH]1